Geometry and vibrations, computed (gas phase, Å, at the energy minimum):

**C=C[C@H](OC(C)=N)c1ccc(C#N)cc1, C12H12N2O**

Vibrational wavenumbers, cm⁻¹: 30, 43, 71, 76, 96, 131, 137, 166, 183, 235, 270, 302, 338, 407, 410, 473, 504, 549, 561, 570, 589, 619, 642, 658, 751, 770, 851, 856, 858, 868, 926, 950, 967, 977, 992, 1016, 1025, 1042, 1057, 1073, 1116, 1126, 1142, 1197, 1218, 1228, 1283, 1320, 1326, 1343, 1372, 1392, 1435, 1445, 1453, 1482, 1492, 1545, 1616, 1659, 1692, 1715, 2279, 3057, 3073, 3133, 3158, 3159, 3171, 3190, 3199, 3210, 3213, 3257, 3532
Zero-point energy: 134.8 kcal/mol
Entropy at 298.15 K (vibrations below 60 cm^-1 counted as 60): 503.8 J/(mol K)
Rotational constants (GHz): 1.063, 0.342, 0.299

27
C=C[C@H](OC(C)=N)c1ccc(C#N)cc1 C12H12N2O
H 1.842 -0.246 -0.910
H -1.707 -1.206 -0.180
C -1.043 2.452 -1.239
C -3.437 2.946 -1.095
N 2.252 0.817 1.115
H 0.493 -4.061 -1.549
C -2.344 2.025 -0.973
C 1.733 -0.241 1.585
C -1.528 -0.180 -0.470
N -4.321 3.688 -1.193
H -0.865 3.476 -1.533
H 2.155 -1.731 3.045
C 0.661 -3.218 -0.896
C 0.012 1.558 -1.111
C -2.588 0.705 -0.584
C 0.696 -1.981 -1.386
H -3.600 0.387 -0.382
O 1.070 -1.110 0.791
H 1.026 1.887 -1.283
C -0.223 0.240 -0.731
H 2.298 -0.064 3.638
H 2.713 1.333 1.856
H 0.703 -0.791 3.360
C 0.923 -0.736 -0.585
H 0.805 -3.409 0.156
C 1.728 -0.731 2.999
H 0.546 -1.807 -2.445

**CC(C)c1nccc(C(=O)O)n1, C8H10N2O2**

Vibrational wavenumbers, cm⁻¹: 23, 72, 134, 143, 155, 227, 238, 271, 294, 298, 381, 437, 447, 563, 580, 616, 661, 741, 757, 790, 830, 861, 891, 939, 945, 981, 1011, 1016, 1069, 1119, 1137, 1163, 1204, 1205, 1294, 1317, 1340, 1354, 1400, 1415, 1421, 1447, 1480, 1495, 1499, 1509, 1525, 1612, 1633, 1841, 3040, 3041, 3074, 3118, 3120, 3126, 3131, 3182, 3236, 3613
Zero-point energy: 110.7 kcal/mol
Entropy at 298.15 K (vibrations below 60 cm^-1 counted as 60): 434.3 J/(mol K)
Rotational constants (GHz): 1.878, 0.576, 0.487

22
CC(C)c1nccc(C(=O)O)n1 C8H10N2O2
O -4.375 -0.740 0.072
H 2.958 1.704 1.110
C 0.206 0.039 -0.087
H 2.741 -0.789 -0.724
C 2.475 -0.888 0.327
N 0.306 0.150 -1.417
C 1.468 0.193 0.715
C 2.058 1.587 0.509
H 3.379 -0.789 0.925
H 1.351 2.364 0.797
H 2.067 -1.886 0.486
H -2.185 -0.511 2.083
O -3.134 -0.661 1.927
C -2.042 -0.330 -0.160
N -0.933 -0.197 0.571
C -3.310 -0.598 0.608
C -2.047 -0.231 -1.538
H -2.961 -0.343 -2.100
C -0.813 0.016 -2.126
H 1.188 0.069 1.760
H -0.716 0.110 -3.200
H 2.319 1.730 -0.539

**CC(=O)/C(=C/CCO)C1CC1, C9H14O2**

Vibrational wavenumbers, cm⁻¹: 42, 68, 73, 104, 140, 150, 176, 195, 262, 307, 332, 355, 388, 455, 480, 540, 596, 635, 721, 807, 831, 860, 883, 912, 938, 942, 979, 1026, 1043, 1050, 1063, 1086, 1101, 1126, 1134, 1153, 1211, 1216, 1226, 1238, 1276, 1331, 1365, 1393, 1394, 1422, 1433, 1471, 1478, 1483, 1485, 1516, 1520, 1680, 1751, 3018, 3035, 3049, 3111, 3120, 3124, 3137, 3139, 3141, 3149, 3165, 3228, 3244, 3819
Zero-point energy: 134.8 kcal/mol
Entropy at 298.15 K (vibrations below 60 cm^-1 counted as 60): 458.0 J/(mol K)
Rotational constants (GHz): 1.471, 0.783, 0.597

25
CC(=O)/C(=C/CCO)C1CC1 C9H14O2
O 2.946 0.298 0.578
H 1.781 -1.715 -1.849
H 3.730 -1.270 -0.404
H 0.903 -0.539 1.782
H 2.366 1.044 0.406
C -2.836 1.266 -0.668
C 0.631 -0.055 -1.212
C -0.995 -0.612 0.629
H 0.838 0.616 -2.041
H 1.331 -1.778 -0.145
C -0.107 -0.917 1.805
C -0.504 0.180 -0.535
H -3.369 2.010 -1.253
H -0.227 -1.879 2.281
H -1.725 -1.375 0.387
H 3.357 0.106 -1.444
C 2.998 -0.490 -0.600
H -2.089 -0.195 2.527
H -0.938 1.121 2.013
C -1.379 1.289 -1.054
C 1.649 -1.114 -0.945
C -1.219 0.079 1.951
H -2.943 1.488 0.393
O -0.937 2.165 -1.771
H -3.264 0.277 -0.832

**CC(=O)/C(=C\CCO)C1CC1, C9H14O2**

Vibrational wavenumbers, cm⁻¹: 56, 76, 79, 139, 149, 151, 188, 195, 244, 329, 363, 376, 435, 496, 532, 558, 580, 671, 700, 792, 839, 856, 882, 909, 941, 946, 982, 1024, 1042, 1053, 1060, 1086, 1119, 1140, 1141, 1166, 1205, 1217, 1228, 1269, 1276, 1350, 1379, 1387, 1397, 1424, 1466, 1468, 1472, 1481, 1493, 1515, 1529, 1677, 1733, 3006, 3045, 3050, 3059, 3111, 3121, 3142, 3144, 3152, 3159, 3168, 3234, 3249, 3711
Zero-point energy: 135.3 kcal/mol
Entropy at 298.15 K (vibrations below 60 cm^-1 counted as 60): 450.1 J/(mol K)
Rotational constants (GHz): 1.611, 0.764, 0.585

25
CC(=O)/C(=C\CCO)C1CC1 C9H14O2
C 1.996 1.935 0.011
H -1.817 1.986 1.465
H 1.111 -2.826 -0.373
H 1.642 -0.532 -0.913
C -1.782 0.939 1.768
H 1.110 3.109 1.688
H -2.758 0.628 2.127
C 1.285 2.109 1.322
H -0.520 -3.614 -1.994
C -0.023 0.270 0.023
H 2.675 1.101 -0.075
H 1.474 1.365 2.082
H -0.111 2.409 -0.343
H -1.817 -1.477 -1.600
C 0.249 -2.191 -0.589
C 0.527 1.653 0.098
H 0.540 -2.405 -2.720
C 0.665 -0.758 -0.499
C -0.256 -2.552 -1.987
O -2.181 -0.727 0.136
H 2.299 2.821 -0.525
H -1.039 0.865 2.562
O -1.349 -1.763 -2.396
H -0.528 -2.423 0.137
C -1.390 0.080 0.596

**C=C(c1ccc([C@H](O)Cl)c(/C=N\[C@H]2CCS2)c1)C(F)(F)F, C14H13ClF3NOS**

Vibrational wavenumbers, cm⁻¹: 20, 25, 35, 45, 62, 66, 83, 105, 121, 154, 167, 178, 214, 241, 256, 271, 298, 333, 357, 381, 415, 430, 455, 488, 498, 508, 521, 535, 557, 577, 613, 650, 661, 683, 714, 717, 727, 752, 770, 792, 823, 841, 848, 874, 912, 930, 936, 964, 971, 983, 995, 1006, 1059, 1091, 1112, 1124, 1140, 1171, 1187, 1193, 1216, 1224, 1225, 1248, 1253, 1290, 1293, 1299, 1302, 1326, 1346, 1383, 1402, 1443, 1450, 1456, 1488, 1505, 1525, 1607, 1655, 1692, 1706, 3059, 3068, 3083, 3099, 3107, 3127, 3151, 3165, 3181, 3212, 3228, 3264, 3672
Zero-point energy: 156.4 kcal/mol
Entropy at 298.15 K (vibrations below 60 cm^-1 counted as 60): 613.9 J/(mol K)
Rotational constants (GHz): 0.347, 0.173, 0.131

34
C=C(c1ccc([C@H](O)Cl)c(/C=N\[C@H]2CCS2)c1)C(F)(F)F C14H13ClF3NOS
F -2.839 -2.229 3.364
O 1.169 3.173 -0.330
C -1.555 0.171 2.003
H -1.519 -4.241 0.839
H 1.631 2.396 0.020
C -0.191 1.252 -1.896
C 1.669 -0.204 -1.983
C 3.127 0.062 -2.376
N 0.751 0.721 -2.564
H -1.907 -0.097 2.988
C -1.035 -0.393 -0.265
F -4.117 -1.690 1.718
F -3.499 -3.735 1.979
H -0.307 -3.042 0.109
H 3.477 -0.481 -3.252
C 3.744 -0.339 -1.032
C -1.879 -2.197 1.210
C -1.128 1.475 1.769
C -0.613 0.909 -0.510
H -0.783 2.005 -2.413
H 4.532 0.306 -0.654
H 3.242 1.131 -2.547
C -1.497 -0.785 0.993
H 4.063 -1.377 -0.993
H -1.152 2.194 2.573
Cl -0.091 4.297 1.691
S 2.139 -0.131 -0.169
H -0.726 3.777 -0.475
H 1.356 -1.222 -2.222
C -1.203 -3.221 0.686
C -3.088 -2.469 2.066
H -1.025 -1.109 -1.076
C -0.651 1.860 0.524
C -0.094 3.235 0.224